**Conformers, computed (isolated molecules, atoms numbered as in the SMILES, hydrogens last, machine-learned potential, ±0.4 kJ/mol)**

CC#CC1=C[C@H]([C@@H]2CO2)C1

conformer	shape	ΔE (kJ/mol)
1	C5-C6-C7-C8 157°	0.00
2	C5-C6-C7-C8 27°	2.02
3	C5-C6-C7-C8 -74°	3.22

CC#CC1=C[C@H](CC(=O)O)C1

conformer	shape	ΔE (kJ/mol)
1	C5-C6-C7-C8 -171°; C6-C7-C8-O9 0°; C7-C8-O10-H19 180°	0.00
2	C5-C6-C7-C8 70°; C6-C7-C8-O9 -95°; C7-C8-O10-H19 -177°	3.51
3	C5-C6-C7-C8 -46°; C6-C7-C8-O9 -84°; C7-C8-O10-H19 -177°	3.82
4	C5-C6-C7-C8 -46°; C6-C7-C8-O9 -83°; C7-C8-O10-H19 -177°	3.83
5	C5-C6-C7-C8 70°; C6-C7-C8-O9 4°; C7-C8-O10-H19 1°	19.66

CC#CC1=C[C@H](CC(C)=O)C1

conformer	shape	ΔE (kJ/mol)
1	C5-C6-C7-C8 71°; C6-C7-C8-C9 -174°	0.00
2	C5-C6-C7-C8 71°; C6-C7-C8-C9 -173°	0.04
3	C5-C6-C7-C8 -171°; C6-C7-C8-C9 180°	0.30
4	C5-C6-C7-C8 -171°; C6-C7-C8-C9 -178°	0.33
5	C5-C6-C7-C8 -170°; C6-C7-C8-C9 -179°	0.34

CC#CC1=C[C@H](O)C1

conformer	shape	ΔE (kJ/mol)
1	C5-C6-O7-H14 -44°	0.00
2	C5-C6-O7-H14 177°	4.54